**Computed isomers (isolated molecules, 298.15 K)**

**C14H20N2 (±3 kJ/mol)**

isomer	enthalpy above the lowest of these (kJ/mol)
C#Cc1cc(C(C)(C)C)c(C(C)(C)C)nn1	388.6
C=Cc1ccc(N(C)[C@@H]2CCCNC2)cc1	197.6
CC(C)c1nc2ccc(C(C)(C)C)cc2[nH]1	5.4
CC(C)c1ccc2nc(C(C)(C)C)[nH]c2c1	0.0

**C9H15N3S (±2 kJ/mol)**

isomer	enthalpy above the lowest of these (kJ/mol)
CN1CN[C@@H](CSc2ccc[nH]2)C1	85.0
Cc1n[nH]c(CSC2CCCC2)n1	0.0

**C13H21NO (±1 kJ/mol)**

isomer	enthalpy above the lowest of these (kJ/mol)
N#C[C@@H]1CC[C@@H]2C[C@@H](CCO)CCC[C@@H]21	5.6
N#C[C@@H]1CC[C@H]2C[C@@H](CCO)CCC[C@@H]21	5.0
N#C[C@@H]1CC[C@@H]2C[C@H](CCO)CCC[C@H]21	2.4
N#C[C@@H]1CC[C@@H]2C[C@@H](CCO)CCC[C@H]21	0.0

**C15H25N3O3S (±1.3 kJ/mol)**

isomer	enthalpy above the lowest of these (kJ/mol)
O=C(N[C@@H]1OC[C@@H]2SC[C@H]2O1)N[C@]12CCCC[C@H]1CCCN2	45.5
O=C(N[C@@H]1OC[C@H]2SC[C@@H]2O1)N[C@@]12CCCC[C@@H]1CCCN2	23.3
O=C(N[C@@H]1OC[C@H]2SC[C@@H]2O1)N[C@]12CCCC[C@@H]1CCCN2	15.5
O=C(N[C@@H]1OC[C@@H]2SC[C@@H]2O1)N[C@@]12CCCC[C@H]1CCCN2	0.0

**C16H17N5O3 (±4 kJ/mol)**

isomer	enthalpy above the lowest of these (kJ/mol)
CCc1cc(C(=O)Nc2nc3c(nc2OC)CC3)c(/C=N/O)cn1	234.0
COC(=O)CC(C)(C)c1ccnnc1C#Cc1nccn1C(N)=O	142.6
O=C(Nc1cccn1[C@@H](O)c1ccc(CCO)cc1)n1cncn1	0.0

**C9H19N3O2S2 (±1.1 kJ/mol)**

isomer	enthalpy above the lowest of these (kJ/mol)
CO[C@@]1(N)CN[C@@]2([C@@H](C)N)[C@H](O)SCS[C@@H]21	21.4
CO[C@@]1(N)CN[C@]2([C@@H](C)N)[C@@H](O)SCS[C@@H]21	10.0
CO[C@@]1(N)CN[C@@]2([C@H](C)N)[C@H](O)SCS[C@H]21	0.6
CO[C@@]1(N)CN[C@@]2([C@@H](C)N)[C@H](O)SCS[C@H]21	0.0

**C7H12OS (±1.7 kJ/mol)**

isomer	enthalpy above the lowest of these (kJ/mol)
CC(C)C1=C[C@@H]1[S@](C)=O	238.7
COC[C@@H]1C=C(SC)C1	150.0
C[S@@](=O)[C@H]1CC=CCC1	54.6
C[S@@](=O)[C@H]1C=CCCC1	52.2
CO[C@@H]1C=CCC[C@H]1S	39.7
CO[C@@H]1CCC=C[C@H]1S	37.2
OC[C@@H]1CCC=C[C@@H]1S	0.5
OC[C@@H]1C=CCC[C@@H]1S	0.0

**C15H13N7 (±1.3 kJ/mol)**

isomer	enthalpy above the lowest of these (kJ/mol)
Cc1c(C#N)cc2cccc(NN)c2c1/N=C\c1cn[nH]n1	3.3
Cc1c(C#N)cc2cccc(NN)c2c1/N=C/c1cn[nH]n1	0.0